# Calculated electron affinities of radicals (isolated molecules, 298.15 K, ±0.02 eV)

| radical | anion | electron affinity (eV) |
| --- | --- | --- |
| CCC([O])CC(C)=O | CCC([O-])CC(C)=O | 2.386 |
| CCC(O)[CH]C(C)=O | CCC(O)[CH-]C(C)=O | 2.202 |
| [CH2]C(=O)CC(O)CC | [CH2-]C(=O)CC(O)CC | 2.343 |
| CO[CH]C(=O)CC(N)O | CO[CH-]C(=O)CC(N)O | 1.978 |
| COCC(=O)[CH]C(N)O | COCC(=O)[CH-]C(N)O | 2.435 |
| COCC(=O)CC([NH])O | COCC(=O)CC([NH-])O | 1.774 |
| COCC(=O)CC(N)[O] | COCC(=O)CC(N)[O-] | 2.663 |
| COCC([O])CC(C)=O | COCC([O-])CC(C)=O | 2.492 |
| COCC(O)[CH]C(C)=O | COCC(O)[CH-]C(C)=O | 2.228 |
| [CH2]C(=O)CC(O)COC | [CH2-]C(=O)CC(O)COC | 2.373 |